# Geometry, computed (gas phase, Å, at the energy minimum)

40
C14H16N6O4
H -1.220 -2.411 0.660
H -3.736 0.947 -1.064
H 1.174 -1.173 2.079
H -1.171 -0.937 3.375
C 0.714 3.748 -2.701
O 2.645 0.216 0.464
C 1.225 1.473 -0.962
C 1.535 0.345 -0.024
H -4.101 2.438 -1.984
O 4.060 2.849 -0.175
N -1.250 1.167 -1.210
O -3.268 -0.013 2.876
C 0.672 -1.569 1.190
C -0.074 1.788 -1.440
C -0.678 -2.175 1.579
H 1.853 -3.907 2.494
N 3.615 2.135 -1.055
C 1.448 -2.781 0.685
C 1.972 3.446 -2.254
C -3.513 1.528 -1.951
N -2.113 1.896 -1.893
C -0.323 2.892 -2.283
N 0.510 -0.495 0.238
H 2.513 -2.581 0.601
C -1.523 -1.267 2.398
H -4.110 0.176 2.455
O 4.245 1.344 -1.735
C -0.274 -3.473 2.300
H 2.821 4.053 -2.533
H 1.075 -4.859 1.248
N -1.646 2.933 -2.556
H 0.524 4.595 -3.342
N -2.647 -0.869 1.951
H -1.031 -4.243 2.171
H 1.070 -3.041 -0.305
C 2.200 2.329 -1.411
C 1.102 -3.873 1.707
H -3.695 0.935 -2.843
H -0.188 -3.285 3.371
H -0.410 -0.283 -0.121
SMILES: Cn1nc2ccc([N+](=O)[O-])c(C(=O)N[C@@H]3CCC[C@H]3/C=N/O)c2n1

36
C10H18BN5O2
C 3.080 3.056 1.320
H 1.585 1.165 -1.847
H 0.827 -1.028 -1.276
H 3.233 0.654 -0.041
N 2.459 0.535 0.603
H 2.319 3.218 -0.707
C -0.753 -3.069 -0.655
C 1.415 1.498 0.257
H 1.133 3.624 0.525
H 3.957 0.374 2.021
H -4.412 -4.469 0.035
O -3.576 0.290 -0.537
H 0.632 1.392 1.012
H 0.304 -3.181 -0.496
B -2.253 0.587 -0.504
H 2.012 2.322 2.878
N 2.903 2.135 2.437
H 3.161 4.073 1.702
N -2.801 -2.298 -0.950
C 0.153 -0.201 -1.076
H 0.073 1.925 -1.347
H -3.722 -0.643 -0.750
H -3.645 -5.436 -1.245
H -4.632 -4.014 -1.669
C -1.139 -0.486 -0.809
C -3.943 -4.438 -0.946
N -2.753 -3.621 -0.906
O -1.896 1.866 -0.171
H -2.683 2.394 -0.013
H 4.040 2.820 0.857
C 2.934 0.748 1.972
C 0.792 1.151 -1.092
C 1.949 2.939 0.285
C -1.527 -1.905 -0.803
N -1.550 -4.134 -0.722
H 2.325 0.157 2.658
SMILES: Cn1ncc(/C(=C/C[C@@H]2CCNCN2)B(O)O)n1

36
C10H18BN5O2
C 0.237 -1.284 1.464
C -0.364 3.082 -2.201
H -0.999 3.917 -2.493
C -0.288 0.681 -1.501
C -1.161 -0.851 1.332
C -1.071 -0.598 -1.197
H -3.789 -0.218 3.305
H 0.046 2.625 -4.142
N 2.411 -1.763 1.244
C 1.350 -1.279 0.596
H -0.386 -1.443 -1.259
H 0.151 0.051 -3.385
H -2.767 -0.239 0.176
H -1.879 1.604 -2.613
H 3.801 -2.388 3.273
C -1.201 1.870 -1.795
C -1.731 -0.554 0.145
H 2.451 -2.293 4.434
N 1.951 -2.038 2.449
H 2.659 -3.742 3.425
O -3.325 -0.224 2.466
H 2.001 1.391 -3.839
N 0.671 -1.780 2.638
B -2.069 -0.742 2.618
N 0.566 2.792 -3.289
H -1.812 2.103 -0.920
H -1.826 -0.736 -1.976
H -0.778 -1.491 3.828
O -1.677 -1.134 3.856
H 1.453 -0.946 -0.422
H 0.230 3.413 -1.345
C 1.375 1.625 -2.980
C 2.769 -2.661 3.464
H 2.029 1.896 -2.148
N 0.658 0.418 -2.585
H 0.315 0.936 -0.622
SMILES: Cn1ncc(/C(=C\C[C@@H]2CCNCN2)B(O)O)n1

38
C13H17F3N4O
C 1.329 1.427 -1.488
H 2.157 0.291 0.871
H 1.178 4.369 -2.914
H -0.972 -3.689 1.348
H 1.277 -2.000 0.952
H -1.869 0.406 0.871
C -1.810 -0.459 1.528
C 1.106 0.118 0.639
H -3.714 -1.107 0.686
C 0.649 -1.179 1.301
H -1.514 -0.114 2.521
H -0.132 -0.018 -1.101
N -2.734 -2.616 1.780
C 3.822 1.289 -1.099
F -1.352 1.339 -2.960
H 0.808 -1.088 2.379
N 2.660 3.112 -2.148
N 2.593 1.895 -1.574
C -1.274 -2.753 1.814
C -0.941 2.369 -2.198
F -1.408 3.485 -2.757
H 0.547 0.967 1.037
C 0.528 2.410 -2.047
C 1.406 3.432 -2.436
O 1.673 -0.977 -1.395
H 1.472 -1.058 -2.331
F -1.573 2.220 -1.016
H 3.697 0.213 -1.066
H -0.976 -1.708 -0.012
H -3.759 -0.877 2.438
C 0.927 0.119 -0.873
H -0.897 -2.733 2.842
C -3.486 -3.430 2.515
N -4.150 -4.156 3.137
C -0.812 -1.519 1.053
H 4.611 1.556 -1.795
H 4.071 1.671 -0.111
C -3.140 -1.206 1.606
SMILES: Cn1ncc(C(F)(F)F)c1[C@@H](O)CC[C@@H]1CCN(C#N)C1

38
C13H17F3N4O
H 1.862 0.862 -1.232
F -1.987 -0.095 1.480
C -1.323 0.234 2.606
H 2.319 2.117 1.848
H -2.697 -0.783 -1.077
H -1.723 -1.578 -2.325
C 1.579 0.086 -0.520
H -2.267 2.275 -2.650
O 2.491 1.590 1.064
N -5.132 0.269 -3.155
H 0.005 -1.360 -0.240
C -0.488 1.041 -2.735
H -1.913 1.675 -4.281
N 2.058 -1.063 2.416
C -3.974 0.247 -3.049
C 1.352 0.768 0.823
C -1.873 1.430 -3.222
H 0.458 1.392 0.759
H 0.016 0.429 -3.486
H 3.787 -0.333 1.529
F -1.214 1.575 2.586
H 0.129 1.913 -2.527
F -2.114 -0.086 3.630
C -2.014 -0.612 -1.907
C -0.010 -0.439 2.709
N -2.647 0.209 -2.955
C 1.125 -0.204 1.947
C 0.342 -1.461 3.603
C -0.785 0.199 -1.491
C 0.362 -0.685 -1.023
C 3.427 -1.254 1.974
H 0.666 -1.317 -1.861
N 1.602 -1.833 3.422
H -1.091 0.876 -0.690
H 2.433 -0.586 -0.434
H 4.020 -1.508 2.846
H -0.259 -1.921 4.366
H 3.480 -2.069 1.255
SMILES: Cn1ncc(C(F)(F)F)c1[C@@H](O)CC[C@H]1CCN(C#N)C1

44
C15H23N3O3
C -0.317 -3.586 1.524
N -0.713 -0.157 2.465
O -0.234 0.130 3.815
H 2.120 -1.442 1.103
C 1.241 -1.703 0.515
H -0.037 0.278 1.835
H 1.541 -2.430 -0.245
C 1.593 0.024 -2.937
C 0.168 -2.275 1.385
H 0.888 4.366 -1.319
C 1.089 0.367 3.879
H 0.136 1.443 -3.683
H -1.556 0.597 -2.110
H 0.472 4.094 -3.020
N -1.317 -3.661 2.404
H -0.779 -1.509 -0.874
C -0.275 1.905 -0.982
H -3.354 -2.763 3.652
C 0.545 -0.973 -2.454
C 0.425 3.671 -2.017
H 0.018 -4.480 1.026
C 0.970 2.232 -1.851
H -1.772 0.512 -0.374
O 1.846 0.375 2.952
H -1.625 2.955 -2.354
H -1.487 3.811 -0.811
C -2.521 -2.085 3.799
H -0.243 -1.074 -3.206
H -2.125 -2.201 4.806
H 2.420 0.048 -2.224
H 1.797 1.983 -3.793
N -1.513 -2.397 2.813
O 0.817 -0.482 -0.077
C -0.955 3.184 -1.524
C -0.635 -1.543 2.243
C -0.139 -0.655 -1.126
C -1.017 0.592 -1.160
C 1.092 1.452 -3.148
H 1.014 -1.958 -2.375
H 1.916 2.155 -1.312
H 2.002 -0.357 -3.875
H -2.837 -1.056 3.652
H -0.011 2.039 0.067
H 1.351 0.573 4.920
SMILES: Cn1ncc(CO[C@@H]2CCC[C@H]3CC[C@H]3C2)c1NOC=O